# Tautomers, computed (gas phase, 298.15 K, machine-learned potential, ±1.7 kJ/mol)

| tautomer A | tautomer B | ΔH (A to B) (kJ/mol) | ΔG (A to B) (kJ/mol) |
| --- | --- | --- | --- |
| CC(O)=NC1(C)CCC1 | CC(=O)NC1(C)CCC1 | -53.5 | -55.2 |
| C=C(O)NC1(C)CCC1 | CC(=O)NC1(C)CCC1 | -104.9 | -107.1 |